Tautomers (calculated, isolated molecules, 298.15 K, from a machine-learned potential, ±0.03 eV)

tautomer A	tautomer B	ΔH (A to B) (eV)	ΔG (A to B) (eV)	B at equilibrium (%)
N#CCC(=O)SCCc1ccccc1	N#CC=C(O)SCCc1ccccc1	0.482	0.490	<1